Distorted molecules, computed positions (Å) and forces (eV/Å, ±0.009). Atoms in the order of the SMILES, hydrogens last

CC(C)c1ccc(B(O)O)o1

Energy above the relaxed shape: 1.627 eV

C1: at (2.046, -0.464, 2.146); force (-0.004, 0.009, -0.009)
C2: at (1.644, 0.200, 0.837); force (0.005, -0.016, -0.007)
C3: at (1.619, 1.722, 0.976); force (0.022, 0.010, -0.026)
C4: at (0.323, -0.308, 0.369); force (-0.015, -0.039, 0.080)
C5: at (-0.604, -1.147, 0.911); force (0.063, -0.008, 0.060)
C6: at (-1.672, -1.218, -0.031); force (0.096, 0.062, -0.009)
C7: at (-1.331, -0.421, -1.085); force (-0.424, -0.765, 0.947)
B8: at (-2.061, -0.079, -2.400); force (-1.396, -3.004, 3.917)
O9: at (-3.290, -0.652, -2.586); force (0.090, 0.334, -0.501)
O10: at (-1.303, 0.708, -3.046); force (-1.469, 4.186, -8.732)
O11: at (-0.100, 0.140, -0.837); force (-0.061, -0.021, -0.033)
H12: at (3.024, -0.105, 2.464); force (0.013, 0.003, 0.000)
H13: at (2.093, -1.547, 2.048); force (0.001, -0.008, -0.003)
H14: at (1.330, -0.222, 2.932); force (-0.009, 0.001, 0.010)
H15: at (2.381, -0.058, 0.070); force (0.000, 0.006, 0.009)
H16: at (0.906, 2.018, 1.747); force (-0.009, 0.002, 0.008)
H17: at (2.604, 2.093, 1.260); force (-0.007, -0.001, 0.002)
H18: at (1.327, 2.196, 0.041); force (-0.002, -0.007, 0.012)
H19: at (-0.530, -1.649, 1.859); force (0.016, 0.000, 0.013)
H20: at (-2.584, -1.784, 0.050); force (-0.002, 0.003, -0.005)
H21: at (-3.724, -0.422, -3.407); force (-0.104, -0.018, -0.076)
H22: at (-1.951, 0.944, -4.081); force (3.194, -0.730, 4.344)

C/C=C/C=C\C=C\C(N)=O

Energy above the relaxed shape: 1.336 eV

C1: at (-2.232, 1.107, -3.392); force (-0.019, -0.009, -0.012)
C2: at (-1.167, 0.142, -2.991); force (0.006, 0.008, 0.020)
C3: at (-0.646, 0.054, -1.757); force (-0.020, 0.016, -0.008)
C4: at (0.388, -0.900, -1.417); force (-0.024, 0.000, -0.043)
C5: at (0.960, -1.068, -0.205); force (0.069, -0.046, 0.056)
C6: at (0.635, -0.314, 0.983); force (-0.057, 0.083, 0.056)
C7: at (1.235, -0.502, 2.169); force (0.265, -0.177, 0.289)
C8: at (0.843, 0.319, 3.340); force (-2.692, 1.799, -2.599)
N9: at (1.400, 0.191, 4.473); force (8.356, -8.607, -0.129)
O10: at (-0.015, 1.183, 3.296); force (-1.408, 0.865, -1.406)
H11: at (-1.887, 1.755, -4.198); force (0.004, -0.003, -0.002)
H12: at (-2.533, 1.732, -2.554); force (-0.003, 0.006, 0.012)
H13: at (-3.114, 0.582, -3.762); force (0.016, 0.006, 0.006)
H14: at (-0.795, -0.530, -3.757); force (0.005, -0.010, -0.014)
H15: at (-1.012, 0.723, -0.987); force (0.002, -0.008, -0.002)
H16: at (0.725, -1.537, -2.228); force (-0.001, 0.006, 0.017)
H17: at (1.728, -1.826, -0.102); force (-0.013, 0.011, -0.006)
H18: at (-0.130, 0.451, 0.942); force (0.007, 0.003, 0.028)
H19: at (2.013, -1.248, 2.287); force (-0.002, -0.005, -0.009)
H20: at (1.282, 0.539, 5.318); force (-1.530, 2.560, 3.894)
H21: at (2.191, -0.708, 4.533); force (-2.962, 3.501, -0.147)

O=[N+]([O-])Cc1cccc(Cl)c1

Energy above the relaxed shape: 0.237 eV

O1: at (-2.749, -1.506, -0.732); force (0.525, -0.476, 0.297)
N2: at (-1.745, -1.972, -0.183); force (-0.892, 2.231, 0.131)
O3: at (-1.150, -2.957, -0.496); force (0.617, -1.532, -0.544)
C4: at (-1.155, -1.149, 0.940); force (-0.520, -0.163, 0.966)
C5: at (-0.149, -0.154, 0.413); force (-1.317, -1.898, 0.458)
C6: at (1.145, -0.554, 0.236); force (0.760, -0.740, 0.165)
C7: at (2.061, 0.312, -0.296); force (-0.057, 1.751, -0.371)
C8: at (1.676, 1.636, -0.653); force (-0.926, -2.322, 0.602)
C9: at (0.333, 1.961, -0.508); force (1.129, 0.426, -0.357)
Cl10: at (-0.167, 3.530, -1.008); force (-0.238, 0.200, 0.001)
C11: at (-0.571, 1.066, 0.012); force (-1.383, 1.899, 0.059)
H12: at (-2.014, -0.631, 1.407); force (0.530, -0.379, -0.243)
H13: at (-0.721, -1.909, 1.629); force (-0.191, 0.740, -0.488)
H14: at (1.423, -1.560, 0.522); force (0.109, 0.033, -0.040)
H15: at (3.071, 0.004, -0.418); force (0.642, -0.115, -0.133)
H16: at (2.341, 2.312, -1.090); force (0.935, 0.862, -0.437)
H17: at (-1.592, 1.438, 0.148); force (0.278, -0.520, -0.066)

CC(=O)[C@H]1CC[C@@H]1c1ccc([N+](=O)[O-])cc1

Energy above the relaxed shape: 2.738 eV

C1: at (2.195, -1.030, 3.249); force (-1.014, -1.333, -3.717)
C2: at (1.610, -0.050, 2.165); force (1.834, -0.099, -0.578)
O3: at (2.343, 0.806, 1.647); force (-1.561, -1.341, 0.864)
C4: at (0.117, -0.252, 1.770); force (6.040, -1.055, -2.114)
C5: at (-0.774, 0.081, 2.829); force (-5.322, -1.098, -1.263)
C6: at (-1.643, 0.642, 1.603); force (-4.046, -0.144, 0.082)
C7: at (-0.428, 0.776, 0.765); force (1.332, -2.273, -1.207)
C8: at (-0.277, 0.425, -0.753); force (-10.575, 1.142, 4.103)
C9: at (0.817, 0.412, -1.369); force (5.777, -0.533, -4.395)
C10: at (0.914, 0.141, -2.783); force (-4.112, -0.450, 2.679)
C11: at (-0.297, -0.133, -3.426); force (2.009, 2.215, 1.982)
N12: at (-0.184, -0.318, -4.811); force (-3.102, -1.633, -1.829)
O13: at (0.910, -0.411, -5.338); force (-0.384, 0.203, -0.358)
O14: at (-1.323, -0.505, -5.369); force (2.548, 0.448, -0.016)
C15: at (-1.551, 0.108, -2.809); force (-0.660, -1.469, -0.841)
C16: at (-1.642, 0.305, -1.474); force (5.677, 0.066, 0.105)
H17: at (2.176, -2.121, 2.843); force (-0.047, 1.850, 0.462)
H18: at (1.523, -1.016, 4.032); force (-1.068, -0.011, 2.050)
H19: at (3.188, -0.794, 3.484); force (1.147, 0.530, 0.478)
H20: at (0.087, -1.273, 1.354); force (-0.454, 0.261, 0.351)
H21: at (-0.527, 0.899, 3.381); force (1.008, 1.903, 1.902)
H22: at (-1.337, -0.706, 3.344); force (0.637, 0.312, 0.280)
H23: at (-2.298, 1.536, 1.729); force (0.552, -0.443, 0.148)
H24: at (-2.355, -0.153, 1.191); force (1.061, 0.714, 0.723)
H25: at (0.027, 1.690, 0.977); force (0.967, 1.578, 0.115)
H26: at (1.701, 0.579, -0.810); force (0.942, 0.158, 0.300)
H27: at (1.800, -0.028, -3.235); force (2.620, -0.146, -1.443)
H28: at (-2.422, -0.108, -3.419); force (0.051, 0.436, 0.090)
H29: at (-2.520, 0.421, -0.957); force (-1.854, 0.212, 1.048)

O=C1OC[C@H](C2CC2)[C@H]1O

Energy above the relaxed shape: 10.240 eV

O1: at (2.201, 2.751, -0.795); force (16.640, 16.583, -12.586)
C2: at (1.557, 2.142, -0.296); force (-18.005, -14.966, 14.684)
O3: at (0.513, 2.492, 0.754); force (1.823, -0.540, -0.520)
C4: at (-0.071, 1.095, 1.124); force (-6.082, 12.587, 8.107)
C5: at (-0.017, 0.516, -0.004); force (-6.308, -11.073, -9.109)
C6: at (-0.361, -1.064, 0.519); force (-3.033, 2.438, -3.967)
C7: at (-0.842, -2.031, -0.464); force (-1.736, 0.572, -3.395)
C8: at (-1.976, -1.395, 0.410); force (6.360, -7.318, 4.753)
C9: at (1.248, 0.721, -0.477); force (7.359, -5.070, -2.277)
O10: at (1.640, 0.271, -1.802); force (-10.890, -13.073, 8.368)
H11: at (0.286, 0.887, 2.067); force (1.561, -1.493, 1.392)
H12: at (-1.249, 1.535, 1.459); force (2.999, -1.681, -0.970)
H13: at (-0.845, 0.664, -0.974); force (1.895, 0.209, 3.056)
H14: at (0.280, -1.539, 1.154); force (1.373, -0.373, 2.556)
H15: at (-0.540, -3.126, -0.547); force (-0.710, 1.662, 0.630)
H16: at (-1.073, -1.576, -1.461); force (1.100, -0.785, 0.444)
H17: at (-2.075, -2.410, 1.244); force (-1.152, 3.934, -2.093)
H18: at (-2.584, -0.694, 0.008); force (-2.077, 1.653, -0.726)
H19: at (1.912, -0.138, 0.098); force (-0.884, 2.865, -0.149)
H20: at (2.044, 0.845, -2.134); force (9.764, 13.871, -8.199)

Cc1ccc([C@H]2O[C@H]2CC#N)cc1

Energy above the relaxed shape: 9.313 eV

C1: at (-1.796, 0.890, 3.118); force (-7.621, 4.865, 6.035)
C2: at (-1.018, 0.501, 2.132); force (8.895, 1.489, -8.876)
C3: at (-0.289, 1.592, 1.313); force (1.121, 2.965, -1.767)
C4: at (0.705, 1.490, 0.051); force (-12.887, -19.009, 12.852)
C5: at (0.831, -0.167, -0.044); force (1.132, 5.573, 0.814)
C6: at (1.892, -0.263, -1.020); force (3.528, -1.737, 0.297)
O7: at (2.227, -1.662, -1.270); force (-0.728, -0.214, -1.632)
C8: at (1.542, -0.942, -2.307); force (0.274, 1.470, -0.694)
C9: at (-0.055, -1.180, -2.554); force (6.054, -7.516, 1.609)
C10: at (-0.548, -0.176, -3.211); force (-5.505, 12.037, -8.170)
N11: at (-0.950, 0.810, -3.877); force (2.571, -6.323, 4.320)
C12: at (0.303, -1.155, 0.864); force (5.347, 0.245, -5.772)
C13: at (-0.500, -0.734, 1.795); force (-4.751, -1.118, 4.909)
H14: at (-1.353, 1.592, 3.998); force (-0.673, -2.200, -1.743)
H15: at (-2.557, 1.758, 2.637); force (1.516, -2.233, 1.285)
H16: at (-2.512, 0.058, 3.460); force (1.227, 1.339, 0.116)
H17: at (-0.458, 2.804, 1.640); force (0.142, -3.530, -0.679)
H18: at (1.096, 2.187, -0.257); force (7.428, 12.326, -6.232)
H19: at (3.004, 0.294, -0.761); force (-3.592, -1.007, -1.192)
H20: at (2.112, -0.624, -3.257); force (-0.782, -0.924, 1.562)
H21: at (-0.418, -1.329, -1.592); force (-1.093, -0.287, 1.554)
H22: at (-0.097, -2.201, -3.121); force (-0.212, 1.777, 0.850)
H23: at (0.802, -2.203, 0.753); force (-1.456, 1.988, 0.279)
H24: at (-0.920, -1.543, 2.398); force (0.064, 0.022, 0.276)